Conformers (computed, gas phase, atoms numbered as in the SMILES, hydrogens last, from a machine-learned potential, ±0.1 kcal/mol):

O=C(Cc1cc2c(C(=O)O)onc2cn1)c1nc2cnncc2[nH]1:

conformer: shape | ΔE (kcal/mol)
1: O1-C2-C3-C4 -14°; C2-C3-C4-C5 107°; C6-C7-C8-O9 0°; C7-C8-O10-H28 -180°; O1-C2-C16-N17 -179° | 0.00
2: O1-C2-C3-C4 -18°; C2-C3-C4-C5 110°; C6-C7-C8-O9 -1°; C7-C8-O10-H28 180°; O1-C2-C16-N17 180° | 0.01
3: O1-C2-C3-C4 -116°; C2-C3-C4-C5 -126°; C6-C7-C8-O9 -1°; C7-C8-O10-H28 -180°; O1-C2-C16-N17 -173° | 0.13

O=C(Cc1cc[nH]c1)c1ccncn1:

1: O1-C2-C3-C4 -101°; C2-C3-C4-C5 70°; O1-C2-C9-C10 13° | 0.00
2: O1-C2-C3-C4 -100°; C2-C3-C4-C5 76°; O1-C2-C9-C10 13° | 0.01
3: O1-C2-C3-C4 -101°; C2-C3-C4-C5 -91°; O1-C2-C9-C10 13° | 0.27
4: O1-C2-C3-C4 -101°; C2-C3-C4-C5 -93°; O1-C2-C9-C10 11° | 0.27

O=C(Cc1cc[nH]c1F)C1CCCCC1:

1: O1-C2-C3-C4 118°; C2-C3-C4-C5 -73°; O1-C2-C10-C11 -70°; C2 on C10 equatorial | 0.00
2: O1-C2-C3-C4 106°; C2-C3-C4-C5 -69°; O1-C2-C10-C11 -41°; C2 on C10 equatorial | 0.18
3: O1-C2-C3-C4 80°; C2-C3-C4-C5 -54°; O1-C2-C10-C11 -121°; C2 on C10 equatorial | 0.71
4: O1-C2-C3-C4 -142°; C2-C3-C4-C5 -99°; O1-C2-C10-C11 -109°; C2 on C10 equatorial | 1.03
5: O1-C2-C3-C4 106°; C2-C3-C4-C5 -60°; O1-C2-C10-C11 -83°; C2 on C10 equatorial | 1.06

O=C(Cc1ccc(C(F)F)cn1)[C@H]1CCCO1:

1: O1-C2-C3-C4 -115°; C2-C3-C4-C5 -135°; C6-C7-C8-F9 139°; O1-C2-C13-C14 46° | 0.00
2: O1-C2-C3-C4 -78°; C2-C3-C4-C5 78°; C6-C7-C8-F9 42°; O1-C2-C13-C14 88° | 0.33
3: O1-C2-C3-C4 -64°; C2-C3-C4-C5 76°; C6-C7-C8-F9 -155°; O1-C2-C13-C14 96° | 0.41
4: O1-C2-C3-C4 -23°; C2-C3-C4-C5 70°; C6-C7-C8-F9 153°; O1-C2-C13-C14 89° | 0.49
5: O1-C2-C3-C4 -54°; C2-C3-C4-C5 84°; C6-C7-C8-F9 63°; O1-C2-C13-C14 99° | 0.55